Computed bond dissociation enthalpies (isolated molecules, 298.15 K, some bonds left out, ±2 kJ/mol):

O=C1OC(C(F)(F)F)CC1Br:

bond: radicals formed; bond dissociation enthalpy (kJ/mol)
- C-C: O=C1O[CH]CC1Br + F[C](F)F; 399.4
- C-F: O=C1OC([C](F)F)CC1Br + [F]; 529.5
- C-Br: O=C1[CH]CC(C(F)(F)F)O1 + [Br]; 256.9
- C-H: O=C1O[C](C(F)(F)F)CC1Br + [H]; 414.7
- C-H: O=C1OC(C(F)(F)F)[CH]C1Br + [H]; 409.3
- C-H: O=C1OC(C(F)(F)F)C[C]1Br + [H]; 384.0

CC(C)(C(=O)O)c1nnno1:

- C-C: [CH3] + C[C](C(=O)O)c1nnno1; 327.9
- C-C: C[C](C)c1nnno1 + O=[C]O; 318.8
- C-O: CC(C)([C]=O)c1nnno1 + [OH]; 456.2
- C-H: [CH2]C(C)(C(=O)O)c1nnno1 + [H]; 432.4
- O-H: CC(C)(C([O])=O)c1nnno1 + [H]; 465.2

NCc1cccc(Br)c1:

- C-N: [NH2] + [CH2]c1cccc(Br)c1; 306.9
- C-C: [CH2]N + Brc1c[c]ccc1; 399.5
- C-Br: NCc1c[c]ccc1 + [Br]; 344.1
- N-H: [NH]Cc1cccc(Br)c1 + [H]; 419.0
- C-H: N[CH]c1cccc(Br)c1 + [H]; 334.1
- C-H: NCc1[c]ccc(Br)c1 + [H]; 473.4
- C-H: NCc1c[c]cc(Br)c1 + [H]; 470.6
- C-H: NCc1cc[c]c(Br)c1 + [H]; 477.9
- C-H: NCc1[c]c(Br)ccc1 + [H]; 476.5

CP(C)c1ccc[nH]1:

- C-P: [CH3] + C[P]c1ccc[nH]1; 287.4
- C-P: C[P]C + [c]1ccc[nH]1; 396.2
- C-H: [CH2]P(C)c1ccc[nH]1 + [H]; 405.4
- C-H: CP(C)c1[c]cc[nH]1 + [H]; 496.8
- C-H: CP(C)c1c[c]c[nH]1 + [H]; 496.8
- C-H: CP(C)c1cc[c][nH]1 + [H]; 500.1
- N-H: CP(C)C1=CC=C[N]1 + [H]; 385.2